Computed vibrations (isolated molecules, harmonic)

C#CCC(=O)Br, C4H3BrO

Harmonic vibrations (cm^-1): 57, 126, 244, 308, 354, 394, 466, 663, 675, 758, 916, 922, 1012, 1232, 1340, 1442, 1876, 2192, 3064, 3105, 3465
Zero-point energy: 147 kJ/mol
Entropy at 298.15 K (vibrations below 60 cm^-1 counted as 60): 350.7 J/(mol K)
Rotational constants (GHz): 8.713, 1.007, 0.907

C=C[C@H]1C(=O)NC(=O)[C@@H]1CCO, C8H11NO3

Harmonic vibrations (cm^-1): 42, 63, 108, 134, 154, 182, 197, 239, 297, 340, 429, 474, 476, 545, 603, 614, 632, 646, 666, 689, 744, 805, 902, 924, 944, 944, 1005, 1030, 1041, 1068, 1106, 1134, 1168, 1201, 1210, 1240, 1271, 1281, 1323, 1343, 1364, 1374, 1383, 1390, 1405, 1460, 1471, 1483, 1516, 1695, 1789, 1840, 2980, 3004, 3028, 3034, 3081, 3093, 3153, 3175, 3244, 3620, 3715
Zero-point energy: 494 kJ/mol
Entropy at 298.15 K (vibrations below 60 cm^-1 counted as 60): 442.4 J/(mol K)
Rotational constants (GHz): 1.384, 0.714, 0.506

C=CO[C@H](/C=C/CF)COC, C8H13FO2

Harmonic vibrations (cm^-1): 54, 64, 70, 80, 96, 147, 182, 209, 232, 241, 249, 265, 336, 387, 507, 561, 634, 708, 741, 790, 834, 859, 924, 989, 993, 995, 1006, 1022, 1049, 1120, 1132, 1145, 1180, 1192, 1233, 1242, 1275, 1281, 1289, 1308, 1330, 1358, 1390, 1424, 1431, 1448, 1480, 1500, 1504, 1510, 1520, 1680, 1740, 2984, 2996, 3023, 3038, 3044, 3051, 3087, 3143, 3172, 3176, 3179, 3204, 3273
Zero-point energy: 528 kJ/mol
Entropy at 298.15 K (vibrations below 60 cm^-1 counted as 60): 472.9 J/(mol K)
Rotational constants (GHz): 1.353, 0.590, 0.444

ON[C@H]1CCC[C@H](C#C[C@@H]2CCC[C@@H](C(F)(F)F)C2)C1, C15H22F3NO

Harmonic vibrations (cm^-1): 4, 21, 34, 58, 66, 90, 110, 133, 160, 175, 186, 231, 250, 279, 294, 304, 315, 325, 331, 374, 396, 406, 453, 463, 470, 478, 503, 530, 552, 566, 576, 626, 665, 712, 762, 798, 814, 835, 861, 874, 886, 901, 914, 916, 925, 927, 942, 1011, 1012, 1018, 1031, 1058, 1076, 1077, 1084, 1110, 1112, 1119, 1142, 1153, 1168, 1182, 1189, 1195, 1226, 1236, 1260, 1263, 1290, 1296, 1306, 1308, 1320, 1337, 1340, 1350, 1355, 1359, 1368, 1374, 1377, 1386, 1390, 1396, 1401, 1405, 1413, 1431, 1480, 1486, 1488, 1493, 1494, 1497, 1500, 1508, 1512, 2299, 3002, 3019, 3027, 3028, 3033, 3037, 3039, 3041, 3042, 3048, 3050, 3055, 3069, 3081, 3088, 3092, 3092, 3100, 3103, 3108, 3471, 3836
Zero-point energy: 943 kJ/mol
Entropy at 298.15 K (vibrations below 60 cm^-1 counted as 60): 595.2 J/(mol K)
Rotational constants (GHz): 0.600, 0.136, 0.125